Calculated positions (Å) and forces (eV/Å, ±0.009), distorted molecules. Atoms in the order of the SMILES, hydrogens last

# [N-]=[N+]=N[C@@H]1CCC[C@@H](C=O)C1

Energy above the relaxed shape: 0.535 eV

atom x y z Fx Fy Fz
N1 -1.969 -2.012 2.762 -3.194 -3.711 1.634
N2 -1.341 -1.195 2.397 4.482 4.604 -2.134
N3 -0.618 -0.213 2.076 -1.350 -0.466 0.372
C4 0.570 -0.519 1.238 -2.173 -0.105 -1.589
C5 1.280 0.789 1.013 0.539 -0.100 1.098
C6 0.492 1.776 0.185 -0.204 -1.636 -1.411
C7 0.155 1.142 -1.209 -0.353 -0.387 1.627
C8 -0.612 -0.172 -0.980 -1.158 -0.119 0.974
C9 -0.986 -0.765 -2.290 0.203 -2.404 -0.974
O10 -0.683 -1.922 -2.641 -0.625 2.465 0.616
C11 0.164 -1.188 -0.132 -0.958 2.127 1.864
H12 1.108 -1.227 1.787 1.445 -0.924 0.767
H13 1.507 1.207 2.007 -0.006 0.004 -0.334
H14 2.237 0.532 0.555 0.036 0.249 -0.185
H15 1.057 2.649 0.034 0.769 1.209 -0.149
H16 -0.426 2.051 0.668 -0.462 0.044 0.323
H17 1.046 0.863 -1.753 0.434 0.349 -0.224
H18 -0.466 1.815 -1.776 -0.025 0.276 -0.405
H19 -1.597 0.080 -0.435 1.253 -0.285 -0.777
H20 -1.581 -0.118 -2.965 0.150 -0.141 0.023
H21 1.053 -1.455 -0.601 1.535 -0.603 -1.026
H22 -0.407 -2.074 0.068 -0.339 -0.449 -0.091

# O=C(O)NC(=S)Nc1ccccc1

Energy above the relaxed shape: 5.768 eV

atom x y z Fx Fy Fz
O1 -1.436 2.430 1.195 0.389 1.162 -0.344
C2 -0.729 3.246 0.580 -6.375 2.069 4.119
O3 -0.923 4.596 0.550 -4.865 -0.269 4.994
N4 0.225 3.074 -0.134 5.723 -11.584 -3.835
C5 0.736 1.643 -0.671 -0.948 0.842 2.246
S6 1.980 1.484 -1.707 -0.037 1.114 -0.286
N7 0.128 0.673 0.012 -2.517 -2.190 -0.130
C8 0.153 -0.811 -0.261 -11.482 7.309 11.639
C9 -0.717 -1.642 0.653 -1.556 6.222 -0.992
C10 -0.771 -2.963 0.577 -3.828 1.885 4.239
C11 0.172 -3.515 -0.092 6.578 -4.622 -5.543
C12 1.182 -2.818 -0.867 -6.199 1.421 3.583
C13 0.950 -1.375 -0.908 13.108 -9.541 -9.055
H14 -1.703 4.562 1.349 2.743 1.047 -3.092
H15 0.732 3.615 -0.635 3.480 5.572 -3.515
H16 -0.772 0.920 0.531 1.710 0.256 -0.578
H17 -1.518 -1.059 1.193 1.067 -0.715 -0.281
H18 -1.463 -3.441 1.265 0.077 -0.395 -0.529
H19 0.177 -4.618 -0.201 0.238 0.666 0.251
H20 1.693 -3.445 -1.469 2.326 -1.050 -1.974
H21 1.752 -0.884 -1.378 0.367 0.799 -0.916

# COC(=O)[C@@H]1CC[C@H](CC(=O)O)C1

Energy above the relaxed shape: 0.396 eV

atom x y z Fx Fy Fz
C1 1.596 -3.788 -1.491 0.568 -1.019 -2.126
O2 1.789 -2.405 -1.357 0.071 0.459 -0.449
C3 0.742 -1.779 -0.835 0.429 1.814 0.913
O4 -0.257 -2.325 -0.452 -0.405 -0.287 -0.180
C5 1.065 -0.279 -0.597 -0.075 -1.097 -2.140
C6 1.642 -0.117 0.765 0.346 0.839 1.493
C7 0.462 0.346 1.591 -0.841 0.953 0.808
C8 -0.267 1.313 0.658 0.452 0.442 -0.744
C9 -1.666 1.706 1.031 0.550 -0.494 0.970
C10 -2.290 2.688 0.131 -0.563 0.751 -0.240
O11 -1.768 3.320 -0.744 0.616 0.073 -0.457
O12 -3.584 2.879 0.430 -1.232 1.209 -1.070
C13 -0.211 0.588 -0.677 0.979 0.080 -0.567
H14 0.708 -4.035 -2.129 0.754 0.279 0.775
H15 1.540 -4.224 -0.536 -0.437 -0.692 1.116
H16 2.515 -4.171 -1.983 -0.673 0.290 0.229
H17 1.821 0.016 -1.328 -0.230 -0.142 -0.135
H18 2.117 -0.978 1.198 0.167 -0.603 -0.057
H19 2.415 0.666 0.757 -0.290 -0.096 -0.019
H20 0.708 0.846 2.533 0.219 -0.187 -0.070
H21 -0.242 -0.452 1.836 0.207 -0.317 -0.089
H22 0.329 2.233 0.533 -0.091 -0.230 0.252
H23 -1.671 2.125 2.032 -0.108 0.289 0.216
H24 -2.300 0.839 1.108 -0.351 -0.431 -0.117
H25 -3.921 3.575 -0.226 0.763 -1.406 1.332
H26 -0.197 1.274 -1.534 -0.016 -0.237 0.303
H27 -1.020 -0.100 -0.799 -0.810 -0.241 0.055